Reaction thermochemistry (computed, gas phase, 298.15 K, from a machine-learned potential, ±2 kJ/mol)

reaction: reaction enthalpy (kJ/mol) | ΔG (kJ/mol)
O=COCCCO + chlorine, ClCl → O=COCCC(O)Cl + hydrogen chloride, Cl: -134.1 | -134.2